Geometry, computed (isolated molecules, Å, at the energy minimum):

19
C6H6F4N2O
N 0.0589 1.0428 -0.2777
N -1.6039 4.0303 -0.3984
H 0.6579 -3.0673 -0.4570
H 2.0230 -1.9709 -0.1193
C 0.4694 2.4256 -0.3366
H 1.0725 2.6220 0.5472
H 0.3588 -1.6522 1.5791
C -0.6886 3.3266 -0.3566
H 1.0797 2.6219 -1.2180
F -1.6572 -2.7528 0.5064
C 0.9761 -2.0282 -0.4092
F -1.7861 -1.0573 -0.8113
C 0.5845 0.2103 0.6518
C -1.3510 -1.4574 0.3925
O 1.3995 0.5588 1.4835
C 0.1370 -1.2489 0.5912
H -0.5295 0.6710 -1.0024
F 0.8516 -1.4814 -1.6747
F -2.0526 -0.7929 1.3096
SMILES: N#CCNC(=O)[C@H](CF)C(F)(F)F